**Computed reaction energies (gas phase, 298.15 K, ±3 kJ/mol)**

reaction: type; reaction enthalpy (kJ/mol); Gibbs energy of reaction (kJ/mol)
O=Cc1nnc(O)s1 + methanol (CO) -> COC(O)c1nnc(O)s1: addition of methanol to the carbonyl group; -43.3; 8.9
O=Cc1nnc(O)s1 + hydrogen peroxide (OO) -> O=C(O)c1nnc(O)s1 + water (O): oxidation of the C(=O)-H group with hydrogen peroxide; -358.1; -351.7
O=Cc1nnc(O)s1 + methylamine (CN) -> CN=Cc1nnc(O)s1 + water (O): imine formation with methylamine; -7.6; -2.2
O=Cc1nnc(O)s1 + hydrogen ([H][H]) -> OCc1nnc(O)s1: hydrogenation of the C=O bond; -70.6; -36.2
O=Cc1nnc(O)s1 + water (O) -> Oc1nnc(C(O)O)s1: hydration of the carbonyl group; -21.1; 25.2
O=Cc1nnc(O)s1 + hydroxylamine (NO) -> ON=Cc1nnc(O)s1 + water (O): oxime formation; -59.9; -52.9
O=Cc1nnc(O)s1 + hydrogen cyanide (C#N) -> N#CC(O)c1nnc(O)s1: addition of hydrogen cyanide to the carbonyl group; -37.3; 8.1
O=Cc1nnc(O)s1 + methane (C) -> formaldehyde (C=O) + Cc1nnc(O)s1: exchange of groups with methane; 35.3; 28.5
O=C1CCC(O)CC1S + methanol (CO) -> COC1(O)CCC(O)CC1S: addition of methanol to the carbonyl group; -57.1; 1.2
O=C1CCC(O)CC1S + hydrogen cyanide (C#N) -> N#CC1(O)CCC(O)CC1S: addition of hydrogen cyanide to the carbonyl group; -64.2; -13.9
O=C1CCC(O)CC1S -> O=C1CCC=CC1S + water (O): loss of water; 41.9; -6.4
O=C1CCC(O)CC1S + chlorine (ClCl) -> O=C1CC(Cl)C(O)CC1S + hydrogen chloride (Cl): chlorination of a saturated carbon; -129.9; -127.1
O=C1CCC(O)CC1S + water (O) -> OC1CCC(O)(O)C(S)C1: hydration of the carbonyl group; -43.8; 8.2
O=C1CCC(O)CC1S + hydrogen ([H][H]) -> OC1CCC(O)C(S)C1: hydrogenation of the C=O bond; -75.2; -36.1
O=C1CCC(O)CC1S + chlorine (ClCl) -> O=C1CCC(O)(Cl)CC1S + hydrogen chloride (Cl): chlorination of a saturated carbon; -146.1; -142.0
O=C1CCC(O)CC1S -> O=C1CCC(=O)C(S)C1 + hydrogen ([H][H]): loss of hydrogen from the alcohol; 70.4; 32.7